Geometry (calculated, gas phase, Å, at the energy minimum)

19
C8H6FNO3
H -2.01 3.42 -0.07
H -3.36 2.35 0.38
C -0.04 -3.28 -0.98
C -2.33 2.61 0.57
H 2.39 1.15 0.55
C -0.19 -0.88 -0.28
N 1.92 -2.02 -0.45
O 0.29 2.55 0.82
H -2.19 2.89 1.61
C 0.46 0.28 0.13
C -0.26 1.54 0.45
C 0.58 -2.00 -0.55
F 3.82 -0.95 0.03
C 1.84 0.27 0.24
O -1.24 -3.42 -1.11
H 0.68 -4.09 -1.18
C 2.50 -0.92 -0.07
O -1.58 1.42 0.28
H -1.27 -0.93 -0.38

Structure: COC(=O)c1cc(F)nc(C=O)c1

29
C11H16O2
C -1.16 -2.88 0.08
H 1.19 1.91 -0.21
H 2.70 0.54 -3.98
C 2.22 1.37 -3.48
H -0.98 0.18 4.65
C 0.33 2.34 -2.16
C -1.33 -0.69 2.78
H -2.16 -0.68 0.81
H 0.55 0.27 -2.89
C -0.82 0.23 3.59
C 1.04 1.24 -2.88
C 0.92 -2.20 1.28
H 1.31 -3.15 0.91
O -1.49 0.42 -1.10
C -1.18 -0.73 1.29
H 1.56 -1.40 0.91
C -0.50 -2.00 0.83
H -0.70 -3.81 -0.24
H -0.23 1.05 3.20
C 0.21 2.07 -0.67
H 2.74 2.33 -3.50
O -0.41 0.41 0.88
H -1.91 -1.51 3.19
H -0.24 2.92 -0.15
H 0.86 3.28 -2.31
H 0.99 -2.19 2.37
H -0.68 2.46 -2.57
H -2.17 -2.68 -0.25
C -0.66 0.88 -0.36

Structure: C=CCCC(=O)O[C@H](C=C)C(=C)C

20
C5H11FNOP
C -1.19 -0.74 1.54
H -1.86 -0.44 2.34
C 0.89 -1.65 -0.86
H 2.44 0.66 -1.98
F -1.79 -1.76 0.82
H 1.22 1.94 -2.00
H 0.14 2.23 2.77
H 1.64 1.15 -0.46
H 1.21 -1.32 0.13
N -0.40 1.51 1.13
H 0.15 -2.44 -0.76
P 0.22 -0.27 -1.88
H -2.04 -0.24 -1.01
C -1.16 0.37 -0.82
O -0.19 1.37 2.52
H -0.27 -1.13 1.98
C -0.90 0.43 0.65
H 1.76 -2.05 -1.38
H -1.36 1.38 -1.18
C 1.50 0.99 -1.53

Structure: CP(C)C/C(CF)=N/O